Reaction energies, computed (gas phase, 298.15 K, ±0.03 eV)

reaction: heat of reaction (eV) | ΔG (eV)
CC(=O)c1cc(C(C)=O)[nH]n1 + hydrogen cyanide, C#N = CC(=O)c1cc(C(C)(O)C#N)[nH]n1: -0.183 | 0.320
CC(=O)c1cc(C(C)=O)[nH]n1 + hydrogen cyanide, C#N = CC(=O)c1cc(C(C)(O)C#N)n[nH]1: -0.303 | 0.209
CC(=O)c1cc(C(C)=O)[nH]n1 + chlorine, ClCl = CC(=O)c1n[nH]c(C(C)=O)c1Cl + hydrogen chloride, Cl: -1.008 | -0.961
CC(=O)c1cc(C(C)=O)[nH]n1 + methylamine, CN = CN=C(C)c1cc(C(C)=O)n[nH]1 + water, O: -0.093 | -0.054
CC(=O)c1cc(C(C)=O)[nH]n1 + chlorine, ClCl = CC(=O)c1cc(C(=O)CCl)[nH]n1 + hydrogen chloride, Cl: -0.998 | -0.959
CC(=O)c1cc(C(C)=O)[nH]n1 + methanol, CO = COC(C)(O)c1cc(C(C)=O)[nH]n1: -0.292 | 0.298
CC(=O)c1cc(C(C)=O)[nH]n1 + methane, C = CC(=O)c1cc(C)[nH]n1 + acetaldehyde, CC=O: 0.473 | 0.361
CC(=O)c1cc(C(C)=O)[nH]n1 + methylamine, CN = CN=C(C)c1cc(C(C)=O)[nH]n1 + water, O: -0.061 | -0.011
CC(=O)c1cc(CN)n[nH]1 + hydroxylamine, NO = CC(=NO)c1cc(CN)n[nH]1 + water, O: -0.472 | -0.375
CC(=O)c1cc(CN)n[nH]1 + methane, C = acetaldehyde, CC=O + Cc1cc(CN)n[nH]1: 0.510 | 0.392
CC(=O)c1cc(CN)n[nH]1 + chlorine, ClCl = NCc1cc(C(=O)CCl)[nH]n1 + hydrogen chloride, Cl: -1.007 | -0.977
CC(=O)c1cc(CN)n[nH]1 + chlorine, ClCl = CC(=O)c1[nH]nc(CN)c1Cl + hydrogen chloride, Cl: -1.126 | -1.091
CC(=O)c1cc(CN)n[nH]1 + hydrogen, [H][H] = CC(O)c1cc(CN)n[nH]1: -0.444 | -0.053
CC(=O)c1cc(CN)n[nH]1 + water, O = CC(O)(O)c1cc(CN)n[nH]1: -0.061 | 0.455
CC(=O)c1cc(CN)n[nH]1 + hydrogen cyanide, C#N = CC(O)(C#N)c1cc(CN)n[nH]1: -0.196 | 0.304
CC(=O)c1cc(CN)n[nH]1 + methylamine, CN = CN=C(C)c1cc(CN)n[nH]1 + water, O: -0.058 | -0.008
CC(=O)c1cc(N)[nH]n1 + hydroxylamine, NO = CC(=NO)c1cc(N)[nH]n1 + water, O: -0.466 | -0.395
CC(=O)c1cc(N)[nH]n1 + hydrogen, [H][H] = CC(O)c1cc(N)[nH]n1: -0.515 | -0.117
CC(=O)c1cc(N)[nH]n1 + hydrogen cyanide, C#N = CC(O)(C#N)c1cc(N)[nH]n1: -0.350 | 0.158
CC(=O)c1cc(N)[nH]n1 + methane, C = ethane, CC + Nc1cc(C=O)n[nH]1: 0.431 | 0.419
CC(=O)c1cc(N)[nH]n1 + chlorine, ClCl = CC(=O)c1n[nH]c(N)c1Cl + hydrogen chloride, Cl: -1.081 | -1.051
CC(=O)c1cc(N)[nH]n1 + nitric acid, O[N+](=O)[O-] = CC(=O)c1n[nH]c(N)c1[N+](=O)[O-] + water, O: -1.131 | -1.034
CC(=O)c1cc(N)[nH]n1 + chlorine, ClCl = Nc1cc(C(=O)CCl)n[nH]1 + hydrogen chloride, Cl: -1.058 | -1.026
CC(=O)c1cc(N)[nH]n1 + water, O = CC(O)(O)c1cc(N)[nH]n1: -0.096 | 0.424
CC(=O)c1cc(O)[nH]n1 + hydroxylamine, NO = CC(=NO)c1cc(O)[nH]n1 + water, O: -0.473 | -0.402
CC(=O)c1cc(O)[nH]n1 + hydrogen cyanide, C#N = CC(O)(C#N)c1cc(O)[nH]n1: -0.334 | 0.173
CC(=O)c1cc(O)[nH]n1 + methanol, CO = COC(C)(O)c1cc(O)[nH]n1: -0.301 | 0.285
CC(=O)c1cc(O)[nH]n1 + methylamine, CN = CN=C(C)c1cc(O)[nH]n1 + water, O: -0.047 | 0.003
CC(=O)c1cc(O)[nH]n1 + nitric acid, O[N+](=O)[O-] = CC(=O)c1n[nH]c(O)c1[N+](=O)[O-] + water, O: -1.196 | -1.094
CC(=O)c1cc(O)[nH]n1 + water, O = CC(O)(O)c1cc(O)[nH]n1: -0.096 | 0.422
CC(=O)c1cc(O)[nH]n1 + hydrogen, [H][H] = CC(O)c1cc(O)[nH]n1: -0.515 | -0.117
CC(=O)c1cc(O)[nH]n1 + chlorine, ClCl = O=C(CCl)c1cc(O)[nH]n1 + hydrogen chloride, Cl: -1.051 | -1.018
CC(=O)c1cc(S(C)=O)n[nH]1 + chlorine, ClCl = CS(=O)c1cc(C(=O)CCl)[nH]n1 + hydrogen chloride, Cl: -0.996 | -0.959
CC(=O)c1cc(S(C)=O)n[nH]1 + methane, C = acetaldehyde, CC=O + Cc1cc(S(C)=O)n[nH]1: 0.471 | 0.355
CC(=O)c1cc(S(C)=O)n[nH]1 + methylamine, CN = CN=C(C)c1cc(S(C)=O)n[nH]1 + water, O: -0.098 | -0.054
CC(=O)c1cc(S(C)=O)n[nH]1 + methane, C = ethane, CC + CS(=O)c1cc(C=O)[nH]n1: 0.476 | 0.454
CC(=O)c1cc(S(C)=O)n[nH]1 + chlorine, ClCl = CC(=O)c1[nH]nc(S(C)=O)c1Cl + hydrogen chloride, Cl: -0.976 | -0.935
CC(=O)c1cc(S(C)=O)n[nH]1 + chlorine, ClCl = CC(=O)c1cc(S(=O)CCl)n[nH]1 + hydrogen chloride, Cl: -1.054 | -1.021
CC(=O)c1cc(S(C)=O)n[nH]1 + water, O = CS(=O)c1cc(C(C)(O)O)[nH]n1: -0.093 | 0.426
CC(=O)c1cc(S(C)=O)n[nH]1 + methanol, CO = COC(C)(O)c1cc(S(C)=O)n[nH]1: -0.288 | 0.293
CC(C)(C)c1cc(-c2ccccc2)n[nH]1 + methane, C = ethane, CC + CC(C)c1cc(-c2ccccc2)n[nH]1: 0.219 | 0.153
CC(C)(C)c1cc(-c2ccccc2)n[nH]1 + chlorine, ClCl = CC(C)(C)c1[nH]nc(-c2ccccc2)c1Cl + hydrogen chloride, Cl: -1.111 | -1.071
CC(C)(C)c1cc(-c2ccccc2)n[nH]1 + chlorine, ClCl = CC(C)(CCl)c1cc(-c2ccccc2)n[nH]1 + hydrogen chloride, Cl: -1.243 | -1.201
CC(C)(C)c1cc(-c2ccccc2)n[nH]1 + nitric acid, O[N+](=O)[O-] = CC(C)(C)c1cc(-c2ccccc2[N+](=O)[O-])n[nH]1 + water, O: -1.134 | -1.066
CC(C)(C)c1cc(-c2ccccc2)n[nH]1 + nitric acid, O[N+](=O)[O-] = CC(C)(C)c1[nH]nc(-c2ccccc2)c1[N+](=O)[O-] + water, O: -1.053 | -0.960
CC(C)(C)c1cc(-c2ccccc2)n[nH]1 + chlorine, ClCl = CC(C)(C)c1cc(-c2cccc(Cl)c2)n[nH]1 + hydrogen chloride, Cl: -1.293 | -1.267
CC(C)(C)c1cc(-c2ccccc2)n[nH]1 + methane, C = isobutane, CC(C)C + Cc1cc(-c2ccccc2)n[nH]1: 0.187 | 0.067
CC(C)(C)c1cc(C=O)[nH]n1 + water, O = CC(C)(C)c1cc(C(O)O)[nH]n1: -0.146 | 0.341
CC(C)(C)c1cc(C=O)[nH]n1 + hydrogen, [H][H] = CC(C)(C)c1cc(CO)[nH]n1: -0.599 | -0.237
CC(C)(C)c1cc(C=O)[nH]n1 + nitric acid, O[N+](=O)[O-] = CC(C)(C)c1n[nH]c(C=O)c1[N+](=O)[O-] + water, O: -1.014 | -0.926
CC(C)(C)c1cc(C=O)[nH]n1 + chlorine, ClCl = CC(C)(CCl)c1cc(C=O)[nH]n1 + hydrogen chloride, Cl: -1.250 | -1.223
CC(C)(C)c1cc(C=O)[nH]n1 + methanol, CO = COC(O)c1cc(C(C)(C)C)n[nH]1: -0.365 | 0.183
CC(C)(C)c1cc(C=O)[nH]n1 + hydrogen cyanide, C#N = CC(C)(C)c1cc(C(O)C#N)[nH]n1: -0.321 | 0.152
CC(C)(C)c1cc(C=O)[nH]n1 + hydrogen peroxide, OO = CC(C)(C)c1cc(C(=O)O)[nH]n1 + water, O: -3.768 | -3.705
CC(C)(C)c1cc(C=O)[nH]n1 + methane, C = formaldehyde, C=O + Cc1cc(C(C)(C)C)n[nH]1: 0.541 | 0.452
CC(C)(C)c1cc(Cc2ccccc2)[nH]n1 + chlorine, ClCl = CC(C)(C)c1cc(C(Cl)c2ccccc2)[nH]n1 + hydrogen chloride, Cl: -1.215 | -1.186
CC(C)(C)c1cc(Cc2ccccc2)[nH]n1 + methane, C = Cc1cc(C(C)(C)C)n[nH]1 + toluene, Cc1ccccc1: 0.125 | -0.046
CC(C)(C)c1cc(Cc2ccccc2)[nH]n1 + chlorine, ClCl = CC(C)(C)c1cc(Cc2ccccc2Cl)[nH]n1 + hydrogen chloride, Cl: -1.304 | -1.266
CC(C)(C)c1cc(Cc2ccccc2)[nH]n1 + nitric acid, O[N+](=O)[O-] = CC(C)(C)c1cc(Cc2cccc([N+](=O)[O-])c2)[nH]n1 + water, O: -1.306 | -1.230
CC(C)(C)c1cc(Cc2ccccc2)[nH]n1 + nitric acid, O[N+](=O)[O-] = CC(C)(C)c1n[nH]c(Cc2ccccc2)c1[N+](=O)[O-] + water, O: -1.256 | -1.160
CC(C)(C)c1cc(Cc2ccccc2)[nH]n1 + chlorine, ClCl = CC(C)(C)c1cc(Cc2ccc(Cl)cc2)[nH]n1 + hydrogen chloride, Cl: -1.262 | -1.229
CC(C)(C)c1cc(Cc2ccccc2)[nH]n1 + chlorine, ClCl = CC(C)(CCl)c1cc(Cc2ccccc2)[nH]n1 + hydrogen chloride, Cl: -1.271 | -1.237